# Reaction enthalpies from bond strengths, computed (isolated molecules, 298.15 K, bond dissociation enthalpies in kJ/mol, ±2 kJ/mol)

CC(C)c1cnc(C2CC2)cn1 + CCl → C + CC(C)(Cl)c1cnc(C2CC2)cn1: ΔH -28.5 kJ/mol
  broken: H-C in CC(C)c1cnc(C2CC2)cn1 359.9, C-Cl in CCl 349.7
  formed: H-C in C 438.0, C-Cl in CC(C)(Cl)c1cnc(C2CC2)cn1 300.1